Reaction thermochemistry, computed (isolated molecules, 298.15 K, ±1.5 to 4 kJ/mol)

{"reaction": "CC(C)C(C=O)NC(=O)c1ccccc1 + water, O = CC(C)C(N)C=O + benzoic acid, O=C(O)c1ccccc1", "type": "hydrolysis of the C(=O)-N bond", "reaction_enthalpy_kj_per_mol": 26.7}
{"reaction": "CC(C)C(C=O)NC(=O)c1ccccc1 + chlorine, ClCl = CC(CCl)C(C=O)NC(=O)c1ccccc1 + hydrogen chloride, Cl", "type": "chlorination of a saturated carbon", "reaction_enthalpy_kj_per_mol": -117.4}
{"reaction": "CCCC(O)CBr + methane, C = butane, CCCC + OCCBr", "type": "exchange of groups with methane", "reaction_enthalpy_kj_per_mol": 29.6}
{"reaction": "CCCC(O)CBr + chlorine, ClCl = CC(Cl)CC(O)CBr + hydrogen chloride, Cl", "type": "chlorination of a saturated carbon", "reaction_enthalpy_kj_per_mol": -135.0}
{"reaction": "COCC(=O)c1cccc([N+](=O)[O-])c1 + hydrogen, [H][H] = COCC(O)c1cccc([N+](=O)[O-])c1", "type": "hydrogenation of the C=O bond", "reaction_enthalpy_kj_per_mol": -75.5}
{"reaction": "COCC(=O)c1cccc([N+](=O)[O-])c1 + chlorine, ClCl = COCC(=O)c1ccc(Cl)c([N+](=O)[O-])c1 + hydrogen chloride, Cl", "type": "chlorination of the aromatic ring", "reaction_enthalpy_kj_per_mol": -93.5}
{"reaction": "NCc1ccc2c(C(N)=O)c[nH]c2c1 + water, O = ammonia, N + NCc1ccc2c(C(=O)O)c[nH]c2c1", "type": "hydrolysis of the C(=O)-N bond", "reaction_enthalpy_kj_per_mol": -4.7}
{"reaction": "NCc1ccc2c(C(N)=O)c[nH]c2c1 + nitric acid, O[N+](=O)[O-] = NCc1ccc2c(C(N)=O)c([N+](=O)[O-])[nH]c2c1 + water, O", "type": "nitration of the aromatic ring with nitric acid", "reaction_enthalpy_kj_per_mol": -117.3}
{"reaction": "CC(C)(C)CC(=O)OCC#N + chlorine, ClCl = CC(C)(CCl)CC(=O)OCC#N + hydrogen chloride, Cl", "type": "chlorination of a saturated carbon", "reaction_enthalpy_kj_per_mol": -121.0}
{"reaction": "CC(C)(C)CC(=O)OCC#N + water, O = CC(C)(C)CC(=O)O + N#CCO", "type": "hydrolysis of the C(=O)-O bond", "reaction_enthalpy_kj_per_mol": 13.0}
{"reaction": "PCBr + hydrogen chloride, Cl = PCCl + hydrogen bromide, Br", "type": "exchange of bromine for chlorine", "reaction_enthalpy_kj_per_mol": 10.8}
{"reaction": "PCBr + ammonia, N = NCP + hydrogen bromide, Br", "type": "exchange of bromine for amino", "reaction_enthalpy_kj_per_mol": 21.6}